Computed bond dissociation enthalpies (isolated molecules, 298.15 K, machine-learned potential, ±0.02 eV):

O=CN1CCC(Cl)CC1=O:

bond	radicals formed	bond dissociation enthalpy (eV)
C-Cl	O=CN1CC[CH]CC1=O + [Cl] (chlorine atom)	3.601
C-H	O=CN1CCC(Cl)[CH]C1=O + [H] (hydrogen atom)	4.042
C-H	O=CN1[CH]CC(Cl)CC1=O + [H] (hydrogen atom)	4.072
C-H	O=CN1CC[C](Cl)CC1=O + [H] (hydrogen atom)	4.197
C-H	O=[C]N1CCC(Cl)CC1=O + [H] (hydrogen atom)	4.219
C-H	O=CN1C[CH]C(Cl)CC1=O + [H] (hydrogen atom)	4.290
C-N	[CH]=O (formyl radical) + O=C1CC(Cl)CC[N]1	4.313

O=CN1CCC(O)CC1=O:

bond	radicals formed	bond dissociation enthalpy (eV)
C-H	O=CN1[CH]CC(O)CC1=O + [H] (hydrogen atom)	4.075
C-O	O=CN1CC[CH]CC1=O + [OH] (hydroxyl radical)	4.094
C-H	O=CN1CCC(O)[CH]C1=O + [H] (hydrogen atom)	4.103
C-H	O=CN1CC[C](O)CC1=O + [H] (hydrogen atom)	4.127
C-H	O=[C]N1CCC(O)CC1=O + [H] (hydrogen atom)	4.207
C-N	[CH]=O (formyl radical) + O=C1CC(O)CC[N]1	4.290
C-H	O=CN1C[CH]C(O)CC1=O + [H] (hydrogen atom)	4.400
O-H	[O]C1CCN(C=O)C(=O)C1 + [H] (hydrogen atom)	4.665

O=CN1CCC(S)CC1=O:

bond	radicals formed	bond dissociation enthalpy (eV)
C-S	O=CN1CC[CH]CC1=O + [SH] (sulfanyl radical)	3.143
S-H	O=CN1CCC([S])CC1=O + [H] (hydrogen atom)	3.820
C-H	O=CN1CCC(S)[CH]C1=O + [H] (hydrogen atom)	4.014
C-H	O=CN1CC[C](S)CC1=O + [H] (hydrogen atom)	4.036
C-H	O=CN1[CH]CC(S)CC1=O + [H] (hydrogen atom)	4.055
C-H	O=[C]N1CCC(S)CC1=O + [H] (hydrogen atom)	4.219
C-H	O=CN1C[CH]C(S)CC1=O + [H] (hydrogen atom)	4.282
C-N	[CH]=O (formyl radical) + O=C1CC(S)CC[N]1	4.309

O=CN1CCC(c2ccccc2)CC1=O:

bond	radicals formed	bond dissociation enthalpy (eV)
C-H	O=CN1CC[C](c2ccccc2)CC1=O + [H] (hydrogen atom)	3.744
C-H	O=CN1CCC(c2ccccc2)[CH]C1=O + [H] (hydrogen atom)	3.996
C-H	O=CN1[CH]CC(c2ccccc2)CC1=O + [H] (hydrogen atom)	4.047
C-H	O=[C]N1CCC(c2ccccc2)CC1=O + [H] (hydrogen atom)	4.207
C-H	O=CN1C[CH]C(c2ccccc2)CC1=O + [H] (hydrogen atom)	4.299
C-N	[CH]=O (formyl radical) + O=C1CC(c2ccccc2)CC[N]1	4.305
C-C	O=CN1CC[CH]CC1=O + [c]1ccccc1 (phenyl radical)	4.359
C-H	O=CN1CCC(c2[c]cccc2)CC1=O + [H] (hydrogen atom)	4.851
C-H	O=CN1CCC(c2c[c]ccc2)CC1=O + [H] (hydrogen atom)	4.887
C-H	O=CN1CCC(c2cc[c]cc2)CC1=O + [H] (hydrogen atom)	4.903